**Computed reaction thermochemistry (isolated molecules, 298.15 K, ±0.03 eV)**

reaction: type | reaction enthalpy (eV) | Gibbs energy of reaction (eV)
CC(=O)CNC(=O)CO → CC(=O)CNC(=O)C=O + hydrogen, [H][H]: loss of hydrogen from the alcohol | 0.942 | 0.566
CC(=O)CNC(=O)CO + water, O → CC(O)(O)CNC(=O)CO: hydration of the carbonyl group | -0.276 | 0.278
CC(=O)CNC(=O)COC(C)=O + methylamine, CN → CN=C(C)CNC(=O)COC(C)=O + water, O: imine formation with methylamine | -0.022 | 0.071
CC(=O)CNC(=O)COC(C)=O + hydrogen cyanide, C#N → CC(=O)OCC(=O)NCC(C)(O)C#N: addition of hydrogen cyanide to the carbonyl group | -0.451 | 0.119